Electron affinities of radicals (computed, gas phase, 298.15 K, ±2 kJ/mol)

radical: anion; electron affinity (kJ/mol)
CCNC(=O)OCC[NH]: CCNC(=O)OCC[NH-]; 94
CN(C)C1CCC[C](C(=O)O)C1: CN(C)C1CCC[C-](C(=O)O)C1; 156
O=C([CH]O)Nc1cccc(C(F)(F)F)c1: O=C([CH-]O)Nc1cccc(C(F)(F)F)c1; 159
CSCc1ccc([NH])cc1: CSCc1ccc([NH-])cc1; 173
CC(CCC[O])c1ccccc1: CC(CCC[O-])c1ccccc1; 203
C#C[CH]C(=O)N(C)CC(F)(F)F: C#C[CH-]C(=O)N(C)CC(F)(F)F; 210
N#CC(Cc1ccco1)=N[O]: N#CC(Cc1ccco1)=N[O-]; 258
CC[N]C(=O)OCCN: CC[N-]C(=O)OCCN; 265
COC(=O)CC(=O)[N]c1cccc(C(C)(C)C)c1: COC(=O)CC(=O)[N-]c1cccc(C(C)(C)C)c1; 283
O=C([CH]Cc1ccccc1)OP(=O)(O)O: O=C([CH-]Cc1ccccc1)OP(=O)(O)O; 286
COC(=O)[CH]C(=O)Nc1cccc(C(C)(C)C)c1: COC(=O)[CH-]C(=O)Nc1cccc(C(C)(C)C)c1; 287
CC(C)c1coc(C([NH])=O)n1: CC(C)c1coc(C([NH-])=O)n1; 307
O=C(CO)[N]c1cccc(C(F)(F)F)c1: O=C(CO)[N-]c1cccc(C(F)(F)F)c1; 331
CN(C)C1CCCC(C([O])=O)C1: CN(C)C1CCCC(C(=O)[O-])C1; 337
[C]#CCC(=O)N(C)CC(F)(F)F: [C-]#CCC(=O)N(C)CC(F)(F)F; 339
[O]P(=O)(O)OC(=O)CCc1ccccc1: O=C(CCc1ccccc1)OP(=O)([O-])O; 459